Computed enthalpies of homolysis of CSC1CCC(CN)CC1 (gas phase, 298.15 K, machine-learned potential, ±2 kJ/mol)

bond	radicals formed	enthalpy of homolysis (kJ/mol)
C-S	[CH3] + NCC1CCC([S])CC1	308.0
C-S	C[S] + NCC1CC[CH]CC1	305.0
C-C	CSC1CC[CH]CC1 + [CH2]N	341.9
C-N	[CH2]C1CCC(SC)CC1 + [NH2]	359.1
C-H	[CH2]SC1CCC(CN)CC1 + [H]	390.1
C-H	CS[C]1CCC(CN)CC1 + [H]	387.4
C-H	CSC1[CH]CC(CN)CC1 + [H]	417.0
C-H	CSC1C[CH]C(CN)CC1 + [H]	414.3
C-H	CSC1CC[C](CN)CC1 + [H]	408.6
C-H	CSC1CCC([CH]N)CC1 + [H]	385.5
N-H	CSC1CCC(C[NH])CC1 + [H]	414.9